Computed conformers of CC(C)(C)BCC1CCC1 (gas phase, atoms numbered as in the SMILES, hydrogens last, ±0.4 kJ/mol)

conformer: shape | ΔE (kJ/mol)
1: C1-C2-B5-C6 4°; C2-B5-C6-C7 167°; B5-C6-C7-C8 -71° | 0.0
2: C1-C2-B5-C6 21°; C2-B5-C6-C7 163°; B5-C6-C7-C8 168° | 0.2
3: C1-C2-B5-C6 -8°; C2-B5-C6-C7 -119°; B5-C6-C7-C8 176° | 1.5
4: C1-C2-B5-C6 -23°; C2-B5-C6-C7 -154°; B5-C6-C7-C8 54° | 7.0
5: C1-C2-B5-C6 0°; C2-B5-C6-C7 -180°; B5-C6-C7-C8 51° | 7.4